# Computed electron affinities of radicals (isolated molecules, 298.15 K, ±0.5 kcal/mol)

| radical | anion | electron affinity (kcal/mol) |
| --- | --- | --- |
| C=CC(=O)[C]1CC1 | C=CC(=O)[C-]1CC1 | 43.4 |
| CC(C)[CH]C(=O)CN(C)C | CC(C)[CH-]C(=O)CN(C)C | 42.5 |
| CC(C)CC(=O)[CH]N(C)C | CC(C)CC(=O)[CH-]N(C)C | 28.3 |
| [CH2]C(=O)NCC(F)OC(C)=O | [CH2-]C(=O)NCC(F)OC(C)=O | 43.9 |
| CC(=O)[N]CC(F)OC(C)=O | CC(=O)[N-]CC(F)OC(C)=O | 69.6 |
| [CH2]C(=O)OC(F)CNC(C)=O | [CH2-]C(=O)OC(F)CNC(C)=O | 61.0 |
| CC(C)c1cccc2cc([NH])[nH]c12 | CC(C)c1cccc2cc([NH-])[nH]c12 | 38.0 |
| CC(C)c1cccc2c1[N]C(N)=C2 | CC(C)c1cccc2cc(N)[n-]c12 | 50.8 |
| [NH]CCC(=N)OCc1ccccc1 | N=C(CC[NH-])OCc1ccccc1 | 31.5 |